Electron affinities of radicals (calculated, gas phase, 298.15 K, ±0.02 eV):

{"radical": "C=C[C]1CC([N+](=O)[O-])CCC1=O", "anion": "C=C[C-]1CC([N+](=O)[O-])CCC1=O", "electron_affinity_ev": 2.297}
{"radical": "C=CC1CC([N+](=O)[O-])C[CH]C1=O", "anion": "C=CC1CC([N+](=O)[O-])C[CH-]C1=O", "electron_affinity_ev": 2.282}
{"radical": "COC(=O)[C](N)C(=O)NCCO", "anion": "COC(=O)[C-](N)C(=O)NCCO", "electron_affinity_ev": 1.820}
{"radical": "COC(=O)C([NH])C(=O)NCCO", "anion": "COC(=O)C([NH-])C(=O)NCCO", "electron_affinity_ev": 2.219}
{"radical": "COC(=O)C(N)C(=O)[N]CCO", "anion": "COC(=O)C(N)C(=O)[N-]CCO", "electron_affinity_ev": 3.394}
{"radical": "COC(=O)C(N)C(=O)NCC[O]", "anion": "COC(=O)C(N)C(=O)NCC[O-]", "electron_affinity_ev": 2.800}